## Effects of one substituent, computed (gas phase, 298.15 K, ±2 kJ/mol)

### Bond dissociation enthalpy

substituent: molecule | product | bond dissociation enthalpy (kJ/mol)
tert-butyl: CC(C)(C)c1cc2ccc([N+](=O)[O-])cc2o1 | CC(C)(C)c1[c]c2ccc([N+](=O)[O-])cc2o1 + [H] | 503
hydroxymethyl: O=[N+]([O-])c1ccc2cc(CO)oc2c1 | O=[N+]([O-])c1ccc2[c]c(CO)oc2c1 + [H] | 505
acetoxy: CC(=O)Oc1cc2ccc([N+](=O)[O-])cc2o1 | CC(=O)Oc1[c]c2ccc([N+](=O)[O-])cc2o1 + [H] | 508
carboxy: O=C(O)c1cc2ccc([N+](=O)[O-])cc2o1 | O=C(O)c1[c]c2ccc([N+](=O)[O-])cc2o1 + [H] | 509
acetyl: CC(=O)c1cc2ccc([N+](=O)[O-])cc2o1 | CC(=O)c1[c]c2ccc([N+](=O)[O-])cc2o1 + [H] | 510

substituent: molecule | product | bond dissociation enthalpy (kJ/mol)
bromo: CC(CN)CBr | [CH3] + NC[CH]CBr | 362
dimethylamino: CC(CN)CN(C)C | [CH3] + CN(C)C[CH]CN | 374
amino: CC(CN)CN | [CH3] + NC[CH]CN | 374
phenyl: CC(CN)Cc1ccccc1 | [CH3] + NC[CH]Cc1ccccc1 | 376
acetyl: CC(=O)CC(C)CN | CC(=O)C[CH]CN + [CH3] | 377

### Proton affinity

substituent: molecule | product | proton affinity (kJ/mol)
fluoro: CC(=O)CC(=O)NCF | CC(=O)CC(=[OH+])NCF | 880
chloro: CC(=O)CC(=O)NCCl | CC(=O)CC(=[OH+])NCCl | 885
acetyl: CC(=O)CNC(=O)CC(C)=O | CC(=O)CNC(=[OH+])CC(C)=O | 921
cyclopropyl: CC(=O)CC(=O)NCC1CC1 | CC(=O)CC(=[OH+])NCC1CC1 | 928
amino: CC(=O)CC(=O)NCN | CC(=O)CC(=[OH+])NCN | 936